## Geometry, calculated (isolated molecules, Å, at the energy minimum)

### Cc1ccc2c(c1)[C@H](C)C[C@@H](O)O2, C11H14O2

27
Cc1ccc2c(c1)[C@H](C)C[C@@H](O)O2 C11H14O2
O -2.8172 0.4806 1.5295
C -0.1032 -0.3190 1.5819
C -1.0288 -0.1621 -0.7629
C -1.2735 -1.2796 1.7523
C 0.0357 0.0353 0.1180
H 2.0479 0.7465 0.2617
H -1.7520 -0.0294 -2.7626
H -1.5250 -1.3972 2.8058
C 1.1621 -0.9221 2.1804
H 2.7877 1.2880 -3.3054
H 1.4646 -1.8092 1.6227
H -3.3261 -1.4642 1.0803
O -2.2380 -0.6955 -0.3838
C -2.4834 -0.7766 1.0052
C -0.9086 0.1533 -2.1122
C 1.3548 0.9158 -1.7464
H -1.0138 -2.2613 1.3508
C 2.6276 1.5316 -2.2562
H 0.3580 0.9260 -3.6497
H 0.9822 -1.2129 3.2157
C 1.2112 0.5800 -0.4046
H -3.5713 0.8116 1.0359
H 1.9929 -0.2197 2.1761
H 3.4884 1.1782 -1.6909
C 0.2741 0.6860 -2.5979
H 2.5990 2.6187 -2.1702
H -0.3452 0.5973 2.1264

Rotational constants (GHz): 1.393, 0.622, 0.473

### COC(=O)c1cccc(C(N)=O)n1, C8H8N2O3

21
COC(=O)c1cccc(C(N)=O)n1 C8H8N2O3
C 1.9999 1.1507 1.1942
C -0.4363 0.0307 0.7410
O 3.6935 1.1854 -1.0631
N 2.1002 0.1864 -2.3411
H 1.1724 -0.1983 -2.3513
O -2.6181 -0.6756 1.3702
C 1.0944 1.0820 2.2422
O -1.9516 -1.0015 -0.7481
H 2.6849 0.1791 -3.1544
H -0.8989 0.4286 2.7880
C 1.6159 0.6404 -0.0418
H 1.3510 1.4655 3.2189
H -4.0229 -0.8662 -0.7922
H -3.2286 -1.8621 -2.0449
H -3.3790 -2.4606 -0.3683
H 2.9844 1.5807 1.2976
C -0.1507 0.5110 2.0150
C -1.7826 -0.5816 0.5042
C 2.5829 0.7026 -1.1942
C -3.2356 -1.5863 -0.9973
N 0.4248 0.0892 -0.2748

Rotational constants (GHz): 1.450, 0.519, 0.383

### CC(=O)C[C@H]1N[C@H]1C, C6H11NO

19
CC(=O)C[C@H]1N[C@H]1C C6H11NO
C -0.5653 -0.9228 0.2757
C 0.2429 0.3827 -2.4799
H -1.7266 0.9195 0.3867
H 1.5421 0.0208 1.7480
H -0.4760 -0.1343 -3.1155
H 0.9413 -0.3457 -2.0765
H 1.6728 -1.7224 1.8990
C -0.4552 1.1270 -1.3807
H -1.4337 -1.5343 0.0343
H 0.8097 1.0757 -3.1005
H 0.0939 2.3236 0.2008
H -1.1104 1.9221 -1.7177
O -1.2492 -1.1254 2.5439
C -0.3240 -1.0004 1.7710
C 1.1004 -0.8534 2.2272
N 0.3299 1.4103 -0.1675
H 0.3038 -1.2864 -0.2688
H 1.1438 -0.7722 3.3088
C -0.8403 0.5156 -0.0883

Rotational constants (GHz): 4.246, 1.130, 1.089